**Conformers, computed (gas phase, atoms numbered as in the SMILES, hydrogens last, ±0.004 eV)**

C=C[C@H](S/C=C\Oc1ccccc1)C(=C)C

conformer: shape, relative energy (eV)
- 1: C1-C2-C3-S4 -119°; C2-C3-S4-C5 61°; C3-S4-C5-C6 42°; C5-C6-O7-C8 -157°; C6-O7-C8-C9 28°, 0.000
- 2: C1-C2-C3-S4 -118°; C2-C3-S4-C5 -180°; C3-S4-C5-C6 -172°; C5-C6-O7-C8 -155°; C6-O7-C8-C9 -154°, 0.009
- 3: C1-C2-C3-S4 -118°; C2-C3-S4-C5 -77°; C3-S4-C5-C6 -169°; C5-C6-O7-C8 148°; C6-O7-C8-C9 -25°, 0.022
- 4: C1-C2-C3-S4 8°; C2-C3-S4-C5 69°; C3-S4-C5-C6 177°; C5-C6-O7-C8 -151°; C6-O7-C8-C9 28°, 0.053

C/N=C(/[SiH3])CCC#N

- 1: N2-C3-C5-C6 81°; C3-C5-C6-C7 178°, 0.000
- 2: N2-C3-C5-C6 -109°; C3-C5-C6-C7 65°, 0.016
- 3: N2-C3-C5-C6 107°; C3-C5-C6-C7 -65°, 0.017
- 4: N2-C3-C5-C6 -81°; C3-C5-C6-C7 -59°, 0.027

C/N=C(\[SiH3])CCC#N

- 1: N2-C3-C5-C6 1°; C3-C5-C6-C7 -180°, 0.000
- 2: N2-C3-C5-C6 0°; C3-C5-C6-C7 180°, 0.036
- 3: N2-C3-C5-C6 -85°; C3-C5-C6-C7 -59°, 0.048
- 4: N2-C3-C5-C6 -113°; C3-C5-C6-C7 59°, 0.090